# Conformers, computed (isolated molecules, atoms numbered as in the SMILES, hydrogens last, machine-learned potential, ±0.1 kcal/mol)

## C1CC[C@@H]2S[C@@H]3NCC[C@@H]3NC[C@@H]2C1

conformer	shape	ΔE (kcal/mol)
1	S5 on C4 axial; C12 on C13 equatorial	0.00
2	S5 on C4 axial; C12 on C13 equatorial	0.71
3	S5 on C4 equatorial; C12 on C13 axial	2.60
4	S5 on C4 axial; C12 on C13 equatorial	3.31
5	S5 on C4 equatorial; C12 on C13 axial	3.66

## C1CC[C@@H]2S[C@@H]3NCC[C@H]3NC[C@@H]2C1

conformer	shape	ΔE (kcal/mol)
1	S5 on C4 axial; C12 on C13 equatorial	0.00
2	differs in other angles	2.81
3	differs in other angles	4.66
4	differs in other angles	5.83

## C1CC[C@@H]2S[C@@H]3NCC[C@H]3NC[C@H]2C1

conformer	shape	ΔE (kcal/mol)
1	S5 on C4 equatorial; C12 on C13 equatorial	0.00
2	S5 on C4 equatorial; C12 on C13 equatorial	1.38
3	S5 on C4 equatorial; C12 on C13 equatorial	1.80
4	differs in other angles	5.97
5	differs in other angles	7.09

## C1CC[C@@H]2S[C@@H]3SCN[C@@]32CC1

conformer	shape	ΔE (kcal/mol)
1	differs in other angles	0.00
2	differs in other angles	0.37
3	differs in other angles	5.45
4	differs in other angles	6.78

## C1CC[C@@H]2S[C@H]3SCN[C@@]32CC1

conformer	shape	ΔE (kcal/mol)
1	differs in other angles	0.00
2	differs in other angles	1.75
3	differs in other angles	1.93

## C1CC[C@@H]2SC[C@@H]2C1

conformer	shape	ΔE (kcal/mol)
1	differs in other angles	0.00
2	differs in other angles	2.41